## Bonds broken and formed, calculated (isolated molecules, 298.15 K, bond dissociation enthalpies in kJ/mol, ±2 kJ/mol)

OB(O)c1ncco1 + N → NB(O)O + c1cocn1: ΔH -80.2 kJ/mol
  broken: B-C in OB(O)c1ncco1 508.3, N-H in N 448.6
  formed: B-N in NB(O)O 538.6, C-H in c1cocn1 498.5